Conformers (computed, isolated molecules, atoms numbered as in the SMILES, hydrogens last, machine-learned potential, ±0.4 kJ/mol)

C=C[C@@H]1C(=O)NC(=O)[C@@H]1CC#N

| conformer | shape | relative energy (kJ/mol) |
| --- | --- | --- |
| 1 | C1-C2-C3-C4 -131°; C7-C9-C10-C11 174° | 0.0 |
| 2 | C1-C2-C3-C4 -129°; C7-C9-C10-C11 -58° | 2.8 |
| 3 | C1-C2-C3-C4 15°; C7-C9-C10-C11 -57° | 6.4 |
| 4 | C1-C2-C3-C4 -122°; C7-C9-C10-C11 76° | 10.6 |
| 5 | C1-C2-C3-C4 8°; C7-C9-C10-C11 67° | 16.1 |

C=C[C@@H]1C(=O)NC(=O)[C@H]1CC#N

| conformer | shape | relative energy (kJ/mol) |
| --- | --- | --- |
| 1 | C1-C2-C3-C4 134°; C7-C9-C10-C11 67° | 0.0 |
| 2 | C1-C2-C3-C4 -124°; C7-C9-C10-C11 68° | 0.2 |
| 3 | C1-C2-C3-C4 138°; C7-C9-C10-C11 -173° | 2.2 |
| 4 | C1-C2-C3-C4 1°; C7-C9-C10-C11 -179° | 3.6 |
| 5 | C1-C2-C3-C4 -128°; C7-C9-C10-C11 -179° | 3.6 |

C=C[C@@H]1C(=O)NC(=O)[C@H]1CN

| conformer | shape | relative energy (kJ/mol) |
| --- | --- | --- |
| 1 | C1-C2-C3-C4 -125°; C7-C9-C10-N11 55°; C9-C10-N11-H20 -80° | 0.0 |
| 2 | C1-C2-C3-C4 134°; C7-C9-C10-N11 -73°; C9-C10-N11-H20 -179° | 3.3 |
| 3 | C1-C2-C3-C4 -2°; C7-C9-C10-N11 55°; C9-C10-N11-H20 162° | 3.8 |
| 4 | C1-C2-C3-C4 137°; C7-C9-C10-N11 -170°; C9-C10-N11-H20 -67° | 6.6 |
| 5 | C1-C2-C3-C4 136°; C7-C9-C10-N11 56°; C9-C10-N11-H20 61° | 7.0 |